## Conformers (computed, gas phase, atoms numbered as in the SMILES, hydrogens last, ±0.004 eV)

### OCC[C@@H]1CC[C@@H]2CC[C@@H]2C[C@H]1Oc1ccc2cnncc2c1

| conformer | shape | ΔE (eV) |
| --- | --- | --- |
| 1 | H24-O1-C2-C3 61°; O1-C2-C3-C4 64°; C2-C3-C4-C5 59°; C11-C12-O13-C14 -81°; C12-O13-C14-C15 177° | 0.000 |
| 2 | H24-O1-C2-C3 -175°; O1-C2-C3-C4 -56°; C2-C3-C4-C5 84°; C11-C12-O13-C14 -82°; C12-O13-C14-C15 -178° | 0.014 |
| 3 | H24-O1-C2-C3 177°; O1-C2-C3-C4 74°; C2-C3-C4-C5 70°; C11-C12-O13-C14 -158°; C12-O13-C14-C15 -178° | 0.077 |
| 4 | H24-O1-C2-C3 60°; O1-C2-C3-C4 174°; C2-C3-C4-C5 56°; C11-C12-O13-C14 -80°; C12-O13-C14-C15 -179° | 0.079 |
| 5 | H24-O1-C2-C3 179°; O1-C2-C3-C4 176°; C2-C3-C4-C5 -78°; C11-C12-O13-C14 -78°; C12-O13-C14-C15 1° | 0.093 |

### OCC[C@@H]1CC[C@@H]2CC[C@H]2C[C@@H]1Oc1ccc2cnncc2c1

| conformer | shape | ΔE (eV) |
| --- | --- | --- |
| 1 | H24-O1-C2-C3 173°; O1-C2-C3-C4 52°; C2-C3-C4-C5 175°; C11-C12-O13-C14 80°; C12-O13-C14-C15 -180° | 0.000 |
| 2 | H24-O1-C2-C3 -178°; O1-C2-C3-C4 -62°; C2-C3-C4-C5 -73°; C11-C12-O13-C14 79°; C12-O13-C14-C15 -179° | 0.010 |
| 3 | H24-O1-C2-C3 -74°; O1-C2-C3-C4 53°; C2-C3-C4-C5 -171°; C11-C12-O13-C14 77°; C12-O13-C14-C15 -175° | 0.011 |
| 4 | H24-O1-C2-C3 -174°; O1-C2-C3-C4 -69°; C2-C3-C4-C5 -156°; C11-C12-O13-C14 81°; C12-O13-C14-C15 -176° | 0.055 |
| 5 | H24-O1-C2-C3 -70°; O1-C2-C3-C4 -62°; C2-C3-C4-C5 -75°; C11-C12-O13-C14 82°; C12-O13-C14-C15 -3° | 0.092 |

### OCC[C@@H]1CC[C@@H]2CC[C@H]2C[C@H]1Oc1ccc2cnncc2c1

| conformer | shape | ΔE (eV) |
| --- | --- | --- |
| 1 | H24-O1-C2-C3 -61°; O1-C2-C3-C4 -63°; C2-C3-C4-C5 -75°; C11-C12-O13-C14 -81°; C12-O13-C14-C15 180° | 0.000 |
| 2 | H24-O1-C2-C3 -76°; O1-C2-C3-C4 -72°; C2-C3-C4-C5 -161°; C11-C12-O13-C14 -77°; C12-O13-C14-C15 178° | 0.037 |
| 3 | H24-O1-C2-C3 169°; O1-C2-C3-C4 50°; C2-C3-C4-C5 -172°; C11-C12-O13-C14 -161°; C12-O13-C14-C15 12° | 0.043 |
| 4 | H24-O1-C2-C3 -62°; O1-C2-C3-C4 179°; C2-C3-C4-C5 -167°; C11-C12-O13-C14 -76°; C12-O13-C14-C15 178° | 0.058 |
| 5 | H24-O1-C2-C3 -62°; O1-C2-C3-C4 -61°; C2-C3-C4-C5 -77°; C11-C12-O13-C14 69°; C12-O13-C14-C15 -176° | 0.073 |

### OCC[C@@H]1CC[C@@H]2CC[C@@H]3CCCO[C@@]23C1

| conformer | shape | ΔE (eV) |
| --- | --- | --- |
| 1 | H17-O1-C2-C3 57°; O1-C2-C3-C4 52°; C2-C3-C4-C5 -179°; C3 on C4 equatorial; C8 on C7 axial; O14 on C15 axial; C10 on C15 equatorial; C9 on C10 equatorial; C16 on C15 axial; C7 on C15 equatorial | 0.000 |
| 2 | H17-O1-C2-C3 63°; O1-C2-C3-C4 -62°; C2-C3-C4-C5 -62°; C3 on C4 equatorial; C8 on C7 axial; O14 on C15 axial; C10 on C15 equatorial; C9 on C10 equatorial; C16 on C15 axial; C7 on C15 equatorial | 0.007 |
| 3 | H17-O1-C2-C3 -180°; O1-C2-C3-C4 -60°; C2-C3-C4-C5 -62°; C3 on C4 equatorial; C8 on C7 axial; O14 on C15 axial; C10 on C15 equatorial; C9 on C10 equatorial; C16 on C15 axial; C7 on C15 equatorial | 0.013 |
| 4 | H17-O1-C2-C3 -178°; O1-C2-C3-C4 -65°; C2-C3-C4-C5 -155°; C3 on C4 equatorial; C8 on C7 axial; O14 on C15 axial; C10 on C15 equatorial; C9 on C10 equatorial; C16 on C15 axial; C7 on C15 equatorial | 0.019 |
| 5 | H17-O1-C2-C3 -178°; O1-C2-C3-C4 -175°; C2-C3-C4-C5 -64°; C3 on C4 equatorial; C8 on C7 axial; O14 on C15 axial; C10 on C15 equatorial; C9 on C10 equatorial; C16 on C15 axial; C7 on C15 equatorial | 0.022 |

### OCC[C@@H]1CC[C@@H]2CC[C@H]3CCCO[C@@]32C1

| conformer | shape | ΔE (eV) |
| --- | --- | --- |
| 1 | H17-O1-C2-C3 -61°; O1-C2-C3-C4 53°; C2-C3-C4-C5 48°; hydrogen bond O1-H···O14 1.98 Å | 0.000 |
| 2 | H17-O1-C2-C3 62°; O1-C2-C3-C4 60°; C2-C3-C4-C5 -172° | 0.031 |
| 3 | H17-O1-C2-C3 -180°; O1-C2-C3-C4 -58°; C2-C3-C4-C5 -61° | 0.045 |
| 4 | H17-O1-C2-C3 -180°; O1-C2-C3-C4 -179°; C2-C3-C4-C5 -169° | 0.051 |
| 5 | H17-O1-C2-C3 -63°; O1-C2-C3-C4 -57°; C2-C3-C4-C5 -62° | 0.055 |

### OCC[C@@H]1CC[C@@H]2CCC[C@@H]12

| conformer | shape | ΔE (eV) |
| --- | --- | --- |
| 1 | H12-O1-C2-C3 -69°; O1-C2-C3-C4 59°; C2-C3-C4-C5 175° | 0.000 |
| 2 | H12-O1-C2-C3 179°; O1-C2-C3-C4 -61°; C2-C3-C4-C5 -63° | 0.005 |
| 3 | H12-O1-C2-C3 179°; O1-C2-C3-C4 59°; C2-C3-C4-C5 179° | 0.005 |
| 4 | H12-O1-C2-C3 -61°; O1-C2-C3-C4 -59°; C2-C3-C4-C5 -64° | 0.009 |
| 5 | H12-O1-C2-C3 -179°; O1-C2-C3-C4 -178°; C2-C3-C4-C5 -65° | 0.016 |